**Calculated vibrations of COC(=O)[C@H]1CCCNCSC1, C8H15NO2S (isolated molecules, harmonic)**

Frequencies (harmonic, cm-1): 29, 67, 93, 114, 156, 184, 189, 201, 250, 279, 306, 328, 351, 359, 427, 470, 524, 638, 701, 731, 771, 791, 795, 801, 883, 898, 944, 960, 997, 1010, 1052, 1094, 1108, 1140, 1174, 1185, 1187, 1202, 1223, 1250, 1268, 1287, 1294, 1323, 1332, 1347, 1375, 1395, 1401, 1414, 1453, 1478, 1486, 1490, 1492, 1496, 1496, 1508, 1509, 1787, 2966, 2976, 3038, 3046, 3057, 3065, 3066, 3074, 3086, 3090, 3109, 3136, 3146, 3179, 3563
Zero-point energy: 611 kJ/mol
Entropy at 298.15 K (vibrations below 60 cm^-1 counted as 60): 466.7 J/(mol K)
Rotational constants (GHz): 1.543, 0.466, 0.412